Calculated electron affinities of radicals (isolated molecules, 298.15 K, ±2 kJ/mol):

radical: anion, electron affinity (kJ/mol)
[O]CCOc1cccc(O)c1: [O-]CCOc1cccc(O)c1, 214
[O]c1cccc(OCCO)c1: [O-]c1cccc(OCCO)c1, 233